Calculated conformers of CC(C)c1cccc(S(=O)(=O)NCC(F)(F)F)c1 (gas phase, atoms numbered as in the SMILES, hydrogens last, ±0.1 kcal/mol):

conformer: shape | relative energy (kcal/mol)
1: C1-C2-C4-C5 115°; C7-C8-S9-O10 -161°; C8-S9-N12-C13 64°; S9-N12-C13-C14 162°; N12-C13-C14-F15 176° | 0.00
2: C1-C2-C4-C5 -121°; C7-C8-S9-O10 -147°; C8-S9-N12-C13 -78°; S9-N12-C13-C14 107°; N12-C13-C14-F15 56° | 0.06
3: C1-C2-C4-C5 116°; C7-C8-S9-O10 155°; C8-S9-N12-C13 64°; S9-N12-C13-C14 162°; N12-C13-C14-F15 57° | 0.13
4: C1-C2-C4-C5 59°; C7-C8-S9-O10 154°; C8-S9-N12-C13 64°; S9-N12-C13-C14 162°; N12-C13-C14-F15 57° | 0.22
5: C1-C2-C4-C5 61°; C7-C8-S9-O10 40°; C8-S9-N12-C13 -84°; S9-N12-C13-C14 163°; N12-C13-C14-F15 176° | 0.81